Calculated forces (kcal/mol/Å, ±0.2) and positions (Å), distorted molecules. Atoms in the order of the SMILES, hydrogens last

NC[C@@H](S)CC(=O)O

Energy above the relaxed shape: 80.7 kcal/mol

N1: force (-62.7, 96.5, -73.7); at (1.580, -0.913, 1.120)
C2: force (13.3, -121.7, 87.8); at (0.903, -0.967, -0.232)
C3: force (-16.7, 13.6, 159.2); at (-0.531, -0.734, -0.337)
S4: force (35.5, 50.6, 46.1); at (-1.522, -2.049, 0.691)
C5: force (-51.2, -163.3, 221.6); at (-0.937, 0.704, 0.024)
C6: force (108.0, 267.9, -231.9); at (-0.540, 1.552, -0.851)
O7: force (-22.3, -48.0, 47.5); at (-0.045, 1.485, -1.990)
O8: force (-47.5, -71.5, 87.4); at (-0.642, 2.922, -0.459)
H9: force (30.3, -0.3, -4.4); at (2.521, -0.657, 1.109)
H10: force (-9.4, -96.8, 61.6); at (1.345, -1.711, 1.522)
H11: force (75.1, 109.5, -94.1); at (1.346, -0.360, -0.814)
H12: force (-11.5, 5.9, 2.5); at (1.155, -1.954, -0.671)
H13: force (-42.6, -32.1, -136.2); at (-0.900, -0.951, -1.195)
H14: force (-18.6, -23.7, -56.5); at (-1.092, -1.509, 2.025)
H15: force (10.1, 0.4, -18.3); at (-1.988, 0.792, 0.373)
H16: force (-15.1, -3.8, -47.5); at (-0.419, 0.919, 1.072)
H17: force (25.2, 16.6, -51.2); at (-0.308, 3.592, -0.994)

CC/C=C(/C)O

Energy above the relaxed shape: 39.9 kcal/mol

C1: force (38.0, 29.4, 33.5); at (-0.141, 0.447, 2.196)
C2: force (-9.0, 102.2, 3.4); at (0.491, 0.886, 0.906)
C3: force (3.2, 81.7, 91.0); at (0.607, -0.170, -0.109)
C4: force (-67.9, -59.7, -183.6); at (-0.207, -0.239, -1.058)
C5: force (101.3, 19.5, 0.7); at (-0.138, -1.389, -2.099)
O6: force (-2.2, 59.8, 104.7); at (-1.127, 0.635, -1.618)
H7: force (13.8, 15.6, -7.4); at (-0.233, 1.203, 2.979)
H8: force (6.8, -22.3, 0.7); at (0.432, -0.300, 2.698)
H9: force (-57.5, -32.1, -19.4); at (-1.127, 0.187, 2.145)
H10: force (24.6, -57.7, 9.3); at (-0.114, 1.896, 0.547)
H11: force (-8.9, -16.1, 0.2); at (1.464, 1.395, 1.103)
H12: force (48.1, -62.3, 7.8); at (1.276, -0.881, 0.122)
H13: force (-16.3, -10.8, 41.7); at (0.162, -0.987, -3.148)
H14: force (-50.7, 23.1, -15.5); at (0.781, -2.071, -1.783)
H15: force (-30.0, -23.0, -1.9); at (-1.048, -1.892, -2.166)
H16: force (6.5, -47.3, -65.0); at (-1.271, 1.352, -0.841)